## Reaction enthalpies from bond strengths (computed, gas phase, 298.15 K, bond dissociation enthalpies in kJ/mol, ±1.9 kJ/mol)

CCC(C)=[N+]=[N-] + CCl (chloromethane) → CCCC(C)=[N+]=[N-] + Cl (hydrogen chloride): ΔH -32.6 kJ/mol
  broken: C-H in CCC(C)=[N+]=[N-] 425.6, C-Cl in CCl (chloromethane) 349.7
  formed: C-C in CCCC(C)=[N+]=[N-] 376.8, H-Cl in Cl (hydrogen chloride) 431.1